**Calculated conformers (gas phase, atoms numbered as in the SMILES, hydrogens last, from a machine-learned potential, ±0.1 kcal/mol)**

**C=CC=C=CCCCl**

conformer: shape | energy above the lowest (kcal/mol)
1: C1-C2-C3-C4 180°; C4-C5-C6-C7 -117°; C5-C6-C7-Cl8 -64° | 0.00
2: C1-C2-C3-C4 180°; C4-C5-C6-C7 -112°; C5-C6-C7-Cl8 -177° | 0.08
3: C1-C2-C3-C4 179°; C4-C5-C6-C7 -117°; C5-C6-C7-Cl8 66° | 0.25
4: C1-C2-C3-C4 4°; C4-C5-C6-C7 1°; C5-C6-C7-Cl8 179° | 2.01
5: C1-C2-C3-C4 -14°; C4-C5-C6-C7 115°; C5-C6-C7-Cl8 63° | 2.26

**C=CC=C=CCCc1ccccc1**

1: C1-C2-C3-C4 179°; C4-C5-C6-C7 -104°; C5-C6-C7-C8 62°; C6-C7-C8-C9 -107° | 0.00
2: C1-C2-C3-C4 179°; C4-C5-C6-C7 9°; C5-C6-C7-C8 69°; C6-C7-C8-C9 -120° | 0.35
3: C1-C2-C3-C4 180°; C4-C5-C6-C7 -101°; C5-C6-C7-C8 66°; C6-C7-C8-C9 -93° | 0.98
4: C1-C2-C3-C4 180°; C4-C5-C6-C7 112°; C5-C6-C7-C8 178°; C6-C7-C8-C9 -93° | 1.11

**C=CC=C=CCOC(C)=O**

1: C1-C2-C3-C4 -180°; C4-C5-C6-O7 -110°; C5-C6-O7-C8 -76°; C6-O7-C8-C9 179° | 0.00
2: C1-C2-C3-C4 179°; C4-C5-C6-O7 -113°; C5-C6-O7-C8 -77°; C6-O7-C8-C9 179° | 0.01
3: C1-C2-C3-C4 179°; C4-C5-C6-O7 -114°; C5-C6-O7-C8 -77°; C6-O7-C8-C9 179° | 0.02
4: C1-C2-C3-C4 -179°; C4-C5-C6-O7 -125°; C5-C6-O7-C8 -179°; C6-O7-C8-C9 179° | 0.58
5: C1-C2-C3-C4 4°; C4-C5-C6-O7 -110°; C5-C6-O7-C8 -76°; C6-O7-C8-C9 179° | 2.34

**C=CC=C=CC[Si](C)(C)C**

1: C1-C2-C3-C4 -180°; C4-C5-C6-Si7 -103°; C5-C6-Si7-C8 -59° | 0.00
2: C1-C2-C3-C4 -179°; C4-C5-C6-Si7 -100°; C5-C6-Si7-C8 64° | 0.01
3: C1-C2-C3-C4 180°; C4-C5-C6-Si7 100°; C5-C6-Si7-C8 -65° | 0.14
4: C1-C2-C3-C4 -180°; C4-C5-C6-Si7 104°; C5-C6-Si7-C8 178° | 0.16
5: C1-C2-C3-C4 -8°; C4-C5-C6-Si7 -102°; C5-C6-Si7-C8 63° | 2.45